Isomers (calculated, isolated molecules, 298.15 K):

C4H7NO3S (±1.7 kJ/mol):

isomer,ΔH relative to the lowest isomer listed (kJ/mol)
O=C(O)C/C(CS)=N/O,0.0
CC(=O)O/C(CS)=N\O,38.3
CS(=O)(=O)C/N=C/C=O,42.9
O=N[C@H](S)CCC(=O)O,71.1
C/C(=C\[N+](=O)[O-])[S@](C)=O,298.2

C5H5ClO (±0.7 kJ/mol):

isomer,ΔH relative to the lowest isomer listed (kJ/mol)
O=C=C/C=C/CCl,0.0
O=C=C/C=C\CCl,3.3

C14H21NO (±3 kJ/mol):

isomer,ΔH relative to the lowest isomer listed (kJ/mol)
CC(=O)NCCc1cccc(C(C)(C)C)c1,0.0
CC(C)CC(=O)N(C)CCc1ccccc1,40.4
N[C@H]1C[C@@H](Cc2ccccc2)CC[C@H]1CO,61.3
COC[C@@H]1CC[C@@H](c2ccc(N)cc2)CC1,88.7
CN(C)c1cccc(C(=O)CC(C)(C)C)c1,97.3
CO/C(CC(C)C)=N/Cc1ccc(C)cc1,112.9
CN(C)CC(=O)c1cccc(C(C)(C)C)c1,113.6
CN(C)[C@H]1CCC[C@@H](Cc2ccccc2)O1,117.1

C13H17BrClN2O2PS (±1.3 kJ/mol):

isomer,ΔH relative to the lowest isomer listed (kJ/mol)
CP(C)N1CC(O)(O)CS[C@H]2Nc3c(ccc(Br)c3Cl)[C@H]21,0.0
CP(C)N1CC(O)(O)CS[C@H]2Nc3c(ccc(Br)c3Cl)[C@@H]21,28.6

C6H13NS (±1.5 kJ/mol):

isomer,ΔH relative to the lowest isomer listed (kJ/mol)
NC[C@H]1CCCCS1,0.0
NC[C@H]1CCC[C@H]1S,13.8
CSC1CCNCC1,28.2
CN(C)[C@H]1CCSC1,57.1
CC(C)(C)C(=S)CN,57.8
CCC/N=C/CSC,65.4
N[C@H](CS)CC1CC1,94.4
CS[C@H]1N[C@@H]1C(C)C,104.7

C10H12O3 (±1 kJ/mol):

isomer,ΔH relative to the lowest isomer listed (kJ/mol)
C=C[C@H](C#CC)O/C=C/C(=O)OC,0.0
C=C[C@H](C#CC)O/C=C\C(=O)OC,14.2